**Electron affinities of radicals, calculated (isolated molecules, 298.15 K, ±2 kJ/mol)**

{"radical": "C[Si](C)(C)[C](N)C(=O)O", "anion": "C[Si](C)(C)[C-](N)C(=O)O", "electron_affinity_kj_per_mol": 129.6}
{"radical": "C=CC1[CH]C(=O)N(C)CC1", "anion": "C=CC1[CH-]C(=O)N(C)CC1", "electron_affinity_kj_per_mol": 151.5}
{"radical": "COC(=O)[CH]Oc1cccc(C(F)(F)F)c1", "anion": "COC(=O)[CH-]Oc1cccc(C(F)(F)F)c1", "electron_affinity_kj_per_mol": 196.7}
{"radical": "[CH2]C(=O)NC=CC[N+](=O)[O-]", "anion": "[CH2-]C(=O)NC=CC[N+](=O)[O-]", "electron_affinity_kj_per_mol": 215.1}
{"radical": "c1ccc(COC2NC3([N]c4conn4)CCC3O2)nc1", "anion": "c1ccc(COC2NC3([N-]c4conn4)CCC3O2)nc1", "electron_affinity_kj_per_mol": 233.4}
{"radical": "c1ccc(COC2[N]C3(Nc4conn4)CCC3O2)nc1", "anion": "c1ccc(COC2[N-]C3(Nc4conn4)CCC3O2)nc1", "electron_affinity_kj_per_mol": 238.0}
{"radical": "CCC[Si](C)(C)c1nc2cc([N]c3cnc(OC)cn3)nnc2o1", "anion": "CCC[Si](C)(C)c1nc2cc([N-]c3cnc(OC)cn3)nnc2o1", "electron_affinity_kj_per_mol": 258.2}
{"radical": "CC(=O)[N]C=CC[N+](=O)[O-]", "anion": "CC(=O)[N-]C=CC[N+](=O)[O-]", "electron_affinity_kj_per_mol": 290.6}
{"radical": "C=C(C([NH])=O)C1CO1", "anion": "C=C(C([NH-])=O)C1CO1", "electron_affinity_kj_per_mol": 302.9}